## Electron affinities of radicals, computed (gas phase, 298.15 K, ±2 kJ/mol)

| radical | anion | electron affinity (kJ/mol) |
| --- | --- | --- |
| CC(C)C1OC1CC[O] | CC(C)C1OC1CC[O-] | 206.9 |
| [O]C1CCN(Cl)C1 | [O-]C1CCN(Cl)C1 | 223.6 |
| [C]#CCOC(=O)OC | [C-]#CCOC(=O)OC | 321.5 |
| COC(=O)[N]CSC | COC(=O)[N-]CSC | 281.9 |
| [CH2]C(=O)NC=CC1CC1 | [CH2-]C(=O)NC=CC1CC1 | 181.3 |
| CC(=O)[N]C=CC1CC1 | CC(=O)[N-]C=CC1CC1 | 218.8 |
| [NH]CCC=NCC(=O)O | [NH-]CCC=NCC(=O)O | 143.1 |
| NCCC=N[CH]C(=O)O | NCCC=N[CH-]C(=O)O | 202.6 |
| NCCC=NCC([O])=O | NCCC=NCC(=O)[O-] | 370.0 |